## Calculated acidities (isolated molecules, 298.15 K, machine-learned potential, ±0.5 kcal/mol)

### C#CC1CC(C=C)CCC1=O

ion formed	atom	deprotonation enthalpy (kcal/mol)
C#C[C-]1CC(C=C)CCC1=O	C	350.7
C#CC1CC(C=C)C[CH-]C1=O	C	362.5
[C-]#CC1CC(C=C)CCC1=O	C	369.3

### C#CC1CC(CC)CCC1=O

ion formed	atom	deprotonation enthalpy (kcal/mol)
C#C[C-]1CC(CC)CCC1=O	C	351.5
C#CC1CC(CC)C[CH-]C1=O	C	363.3
[C-]#CC1CC(CC)CCC1=O	C	370.5

### C#CC1CC(CN)CCC1=O

ion formed	atom	deprotonation enthalpy (kcal/mol)
C#C[C-]1CC(CN)CCC1=O	C	349.9
C#CC1CC(CN)C[CH-]C1=O	C	361.7
[C-]#CC1CC(CN)CCC1=O	C	370.8
C#CC1CC(C[NH-])CCC1=O	N	387.7

### C#CC1CC(Cc2ccccc2)CCC1=O

ion formed	atom	deprotonation enthalpy (kcal/mol)
C#C[C-]1CC(Cc2ccccc2)CCC1=O	C	350.5
C#CC1CC(Cc2ccccc2)C[CH-]C1=O	C	363.2
[C-]#CC1CC(Cc2ccccc2)CCC1=O	C	368.7

### C#CC1CC(Cl)CCC1=O

ion formed	atom	deprotonation enthalpy (kcal/mol)
C#C[C-]1CC(Cl)CCC1=O	C	344.7
C#CC1CC(Cl)C[CH-]C1=O	C	356.1
[C-]#CC1CC(Cl)CCC1=O	C	365.1

### C#CC1CC(N(C)C)CCC1=O

ion formed	atom	deprotonation enthalpy (kcal/mol)
C#C[C-]1CC(N(C)C)CCC1=O	C	350.2
C#CC1CC(N(C)C)C[CH-]C1=O	C	361.8
[C-]#CC1CC(N(C)C)CCC1=O	C	369.1

### C#CC1CC(O)CCC1=O

ion formed	atom	deprotonation enthalpy (kcal/mol)
C#C[C-]1CC(O)CCC1=O	C	348.0
C#CC1CC([O-])CCC1=O	O	359.7
C#CC1CC(O)C[CH-]C1=O	C	360.9
[C-]#CC1CC(O)CCC1=O	C	365.4

### C#CC1CC(OC(C)=O)CCC1=O

ion formed	atom	deprotonation enthalpy (kcal/mol)
C#C[C-]1CC(OC(C)=O)CCC1=O	C	346.7
C#CC1CC(OC(C)=O)C[CH-]C1=O	C	358.9
C#CC1CC(OC([CH2-])=O)CCC1=O	C	361.8
[C-]#CC1CC(OC(C)=O)CCC1=O	C	367.9

### C#CC1CC(S(C)(=O)=O)CCC1=O

ion formed	atom	deprotonation enthalpy (kcal/mol)
C#C[C-]1CC(S(C)(=O)=O)CCC1=O	C	340.2
C#CC1CC(S(C)(=O)=O)C[CH-]C1=O	C	353.5
C#CC1CC(S([CH2-])(=O)=O)CCC1=O	C	356.7
C#CC1C[C-](S(C)(=O)=O)CCC1=O	C	358.1
[C-]#CC1CC(S(C)(=O)=O)CCC1=O	C	360.6

### C#CC1CC(S)CCC1=O

ion formed	atom	deprotonation enthalpy (kcal/mol)
C#CC1CC([S-])CCC1=O	S	340.3
C#C[C-]1CC(S)CCC1=O	C	346.7
C#CC1CC(S)C[CH-]C1=O	C	358.4
[C-]#CC1CC(S)CCC1=O	C	366.7

### C#CC1CC([N+](=O)[O-])CCC1=O

ion formed	atom	deprotonation enthalpy (kcal/mol)
C#C[C-]1CC([N+](=O)[O-])CCC1=O	C	340.1
C#CC1C[C-]([N+](=O)[O-])CCC1=O	C	346.0
C#CC1CC([N+](=O)[O-])C[CH-]C1=O	C	351.1
[C-]#CC1CC([N+](=O)[O-])CCC1=O	C	361.5

### C#CC1CCC(=O)C(C#C)C1

ion formed	atom	deprotonation enthalpy (kcal/mol)
C#C[C-]1CC(C#C)CCC1=O	C	347.5
C#CC1C[CH-]C(=O)C(C#C)C1	C	363.1
[C-]#CC1CC(C#C)CCC1=O	C	366.8
[C-]#CC1CCC(=O)C(C#C)C1	C	368.0